Electron affinities of radicals, calculated (gas phase, 298.15 K, machine-learned potential, ±2 kJ/mol)

radical,anion,electron affinity (kJ/mol)
[CH2]C(=O)CCOB(O)O,[CH2-]C(=O)CCOB(O)O,261.6
CC(=O)[CH]COB(O)O,CC(=O)[CH-]COB(O)O,265.7
CC(=O)CCOB([O])O,CC(=O)CCOB([O-])O,341.0